Calculated enthalpies of isomers of C4H9NO3S (gas phase, 298.15 K, machine-learned potential, ±0.4 kcal/mol):

| isomer | relative enthalpy (kcal/mol) |
| --- | --- |
| CSCNC(=O)OCO | 0.0 |
| CC(=O)OC[C@](N)(O)S | 3.3 |
| C[S@](=O)[C@H](O)CC(N)=O | 12.9 |